Calculated bond strengths (isolated molecules, 298.15 K, ±0.7 kcal/mol)

**CN(c1ccc2cnnnc2c1)C1CCCOCC1**

{"bond": "C-N", "radicals_formed": "methyl radical, [CH3] + c1cc2cnnnc2cc1[N]C1CCCOCC1", "bond_dissociation_enthalpy_kcal_per_mol": 70.9}
{"bond": "C-N", "radicals_formed": "C[N]C1CCCOCC1 + [c]1ccc2cnnnc2c1", "bond_dissociation_enthalpy_kcal_per_mol": 97.1}
{"bond": "C-N", "radicals_formed": "C[N]c1ccc2cnnnc2c1 + [CH]1CCCOCC1", "bond_dissociation_enthalpy_kcal_per_mol": 70.7}
{"bond": "C-H", "radicals_formed": "[CH2]N(c1ccc2cnnnc2c1)C1CCCOCC1 + hydrogen atom, [H]", "bond_dissociation_enthalpy_kcal_per_mol": 91.5}
{"bond": "C-H", "radicals_formed": "CN(c1[c]cc2cnnnc2c1)C1CCCOCC1 + hydrogen atom, [H]", "bond_dissociation_enthalpy_kcal_per_mol": 110.2}
{"bond": "C-H", "radicals_formed": "CN(c1c[c]c2cnnnc2c1)C1CCCOCC1 + hydrogen atom, [H]", "bond_dissociation_enthalpy_kcal_per_mol": 113.1}
{"bond": "C-H", "radicals_formed": "CN(c1ccc2[c]nnnc2c1)C1CCCOCC1 + hydrogen atom, [H]", "bond_dissociation_enthalpy_kcal_per_mol": 104.3}
{"bond": "C-H", "radicals_formed": "CN(c1[c]c2nnncc2cc1)C1CCCOCC1 + hydrogen atom, [H]", "bond_dissociation_enthalpy_kcal_per_mol": 114.6}
{"bond": "C-H", "radicals_formed": "CN([C]1CCCOCC1)c1ccc2cnnnc2c1 + hydrogen atom, [H]", "bond_dissociation_enthalpy_kcal_per_mol": 91.1}
{"bond": "C-H", "radicals_formed": "CN(c1ccc2cnnnc2c1)C1[CH]CCOCC1 + hydrogen atom, [H]", "bond_dissociation_enthalpy_kcal_per_mol": 98.3}
{"bond": "C-H", "radicals_formed": "CN(c1ccc2cnnnc2c1)C1C[CH]COCC1 + hydrogen atom, [H]", "bond_dissociation_enthalpy_kcal_per_mol": 98.7}
{"bond": "C-H", "radicals_formed": "CN(c1ccc2cnnnc2c1)C1CC[CH]OCC1 + hydrogen atom, [H]", "bond_dissociation_enthalpy_kcal_per_mol": 96.9}
{"bond": "C-H", "radicals_formed": "CN(c1ccc2cnnnc2c1)C1C[CH]OCCC1 + hydrogen atom, [H]", "bond_dissociation_enthalpy_kcal_per_mol": 93.8}
{"bond": "C-H", "radicals_formed": "CN(c1ccc2cnnnc2c1)C1[CH]COCCC1 + hydrogen atom, [H]", "bond_dissociation_enthalpy_kcal_per_mol": 97.4}

**CN(c1cccc(F)c1)C1Cc2ncc(F)cc2C1S(C)(=O)=O**

{"bond": "C-N", "radicals_formed": "methyl radical, [CH3] + CS(=O)(=O)C1c2cc(F)cnc2CC1[N]c1cccc(F)c1", "bond_dissociation_enthalpy_kcal_per_mol": 68.9}
{"bond": "C-N", "radicals_formed": "C[N]C1Cc2ncc(F)cc2C1S(C)(=O)=O + Fc1c[c]ccc1", "bond_dissociation_enthalpy_kcal_per_mol": 94.6}
{"bond": "C-F", "radicals_formed": "CN(c1c[c]ccc1)C1Cc2ncc(F)cc2C1S(C)(=O)=O + fluorine atom, [F]", "bond_dissociation_enthalpy_kcal_per_mol": 126.6}
{"bond": "C-N", "radicals_formed": "C[N]c1cccc(F)c1 + CS(=O)(=O)C1[CH]Cc2ncc(F)cc21", "bond_dissociation_enthalpy_kcal_per_mol": 67.7}
{"bond": "C-F", "radicals_formed": "CN(c1cccc(F)c1)C1Cc2nc[c]cc2C1S(C)(=O)=O + fluorine atom, [F]", "bond_dissociation_enthalpy_kcal_per_mol": 125.1}
{"bond": "C-S", "radicals_formed": "CN(c1cccc(F)c1)C1[CH]c2cc(F)cnc2C1 + C[S](=O)=O", "bond_dissociation_enthalpy_kcal_per_mol": 60.2}
{"bond": "C-S", "radicals_formed": "CN(c1cccc(F)c1)C1Cc2ncc(F)cc2C1[S](=O)=O + methyl radical, [CH3]", "bond_dissociation_enthalpy_kcal_per_mol": 72.7}
{"bond": "C-H", "radicals_formed": "[CH2]N(c1cccc(F)c1)C1Cc2ncc(F)cc2C1S(C)(=O)=O + hydrogen atom, [H]", "bond_dissociation_enthalpy_kcal_per_mol": 91.5}
{"bond": "C-H", "radicals_formed": "CN(c1[c]ccc(F)c1)C1Cc2ncc(F)cc2C1S(C)(=O)=O + hydrogen atom, [H]", "bond_dissociation_enthalpy_kcal_per_mol": 112.3}
{"bond": "C-H", "radicals_formed": "CN(c1c[c]cc(F)c1)C1Cc2ncc(F)cc2C1S(C)(=O)=O + hydrogen atom, [H]", "bond_dissociation_enthalpy_kcal_per_mol": 113.0}
{"bond": "C-H", "radicals_formed": "CN(c1cc[c]c(F)c1)C1Cc2ncc(F)cc2C1S(C)(=O)=O + hydrogen atom, [H]", "bond_dissociation_enthalpy_kcal_per_mol": 115.9}
{"bond": "C-H", "radicals_formed": "CN(c1[c]c(F)ccc1)C1Cc2ncc(F)cc2C1S(C)(=O)=O + hydrogen atom, [H]", "bond_dissociation_enthalpy_kcal_per_mol": 114.6}
{"bond": "C-H", "radicals_formed": "CN([C]1Cc2ncc(F)cc2C1S(C)(=O)=O)c1cccc(F)c1 + hydrogen atom, [H]", "bond_dissociation_enthalpy_kcal_per_mol": 87.8}
{"bond": "C-H", "radicals_formed": "CN(c1cccc(F)c1)C1[CH]c2ncc(F)cc2C1S(C)(=O)=O + hydrogen atom, [H]", "bond_dissociation_enthalpy_kcal_per_mol": 89.0}
{"bond": "C-H", "radicals_formed": "CN(c1cccc(F)c1)C1Cc2n[c]c(F)cc2C1S(C)(=O)=O + hydrogen atom, [H]", "bond_dissociation_enthalpy_kcal_per_mol": 108.9}
{"bond": "C-H", "radicals_formed": "CN(c1cccc(F)c1)C1Cc2ncc(F)[c]c2C1S(C)(=O)=O + hydrogen atom, [H]", "bond_dissociation_enthalpy_kcal_per_mol": 115.2}
{"bond": "C-H", "radicals_formed": "CN(c1cccc(F)c1)C1Cc2ncc(F)cc2[C]1S(C)(=O)=O + hydrogen atom, [H]", "bond_dissociation_enthalpy_kcal_per_mol": 86.8}
{"bond": "C-H", "radicals_formed": "[CH2]S(=O)(=O)C1c2cc(F)cnc2CC1N(C)c1cccc(F)c1 + hydrogen atom, [H]", "bond_dissociation_enthalpy_kcal_per_mol": 104.8}

**CN(c1cccc2nccnc12)C1CCC2CCCC2CC1**

{"bond": "C-N", "radicals_formed": "methyl radical, [CH3] + c1cc([N]C2CCC3CCCC3CC2)c2nccnc2c1", "bond_dissociation_enthalpy_kcal_per_mol": 68.5}
{"bond": "C-N", "radicals_formed": "C[N]C1CCC2CCCC2CC1 + [c]1cccc2nccnc12", "bond_dissociation_enthalpy_kcal_per_mol": 95.4}
{"bond": "C-N", "radicals_formed": "C[N]c1cccc2nccnc12 + [CH]1CCC2CCCC2CC1", "bond_dissociation_enthalpy_kcal_per_mol": 67.7}
{"bond": "C-H", "radicals_formed": "[CH2]N(c1cccc2nccnc12)C1CCC2CCCC2CC1 + hydrogen atom, [H]", "bond_dissociation_enthalpy_kcal_per_mol": 89.8}
{"bond": "C-H", "radicals_formed": "CN(c1[c]ccc2nccnc12)C1CCC2CCCC2CC1 + hydrogen atom, [H]", "bond_dissociation_enthalpy_kcal_per_mol": 112.2}
{"bond": "C-H", "radicals_formed": "CN(c1c[c]cc2nccnc12)C1CCC2CCCC2CC1 + hydrogen atom, [H]", "bond_dissociation_enthalpy_kcal_per_mol": 112.1}
{"bond": "C-H", "radicals_formed": "CN(c1cc[c]c2nccnc12)C1CCC2CCCC2CC1 + hydrogen atom, [H]", "bond_dissociation_enthalpy_kcal_per_mol": 114.5}
{"bond": "C-H", "radicals_formed": "CN(c1cccc2n[c]cnc12)C1CCC2CCCC2CC1 + hydrogen atom, [H]", "bond_dissociation_enthalpy_kcal_per_mol": 106.0}
{"bond": "C-H", "radicals_formed": "CN(c1cccc2nc[c]nc12)C1CCC2CCCC2CC1 + hydrogen atom, [H]", "bond_dissociation_enthalpy_kcal_per_mol": 105.8}
{"bond": "C-H", "radicals_formed": "CN([C]1CCC2CCCC2CC1)c1cccc2nccnc12 + hydrogen atom, [H]", "bond_dissociation_enthalpy_kcal_per_mol": 93.1}
{"bond": "C-H", "radicals_formed": "CN(c1cccc2nccnc12)C1[CH]CC2CCCC2CC1 + hydrogen atom, [H]", "bond_dissociation_enthalpy_kcal_per_mol": 96.6}
{"bond": "C-H", "radicals_formed": "CN(c1cccc2nccnc12)C1C[CH]C2CCCC2CC1 + hydrogen atom, [H]", "bond_dissociation_enthalpy_kcal_per_mol": 96.0}
{"bond": "C-H", "radicals_formed": "CN(c1cccc2nccnc12)C1CC[C]2CCCC2CC1 + hydrogen atom, [H]", "bond_dissociation_enthalpy_kcal_per_mol": 92.4}
{"bond": "C-H", "radicals_formed": "CN(c1cccc2nccnc12)C1CCC2[CH]CCC2CC1 + hydrogen atom, [H]", "bond_dissociation_enthalpy_kcal_per_mol": 95.9}
{"bond": "C-H", "radicals_formed": "CN(c1cccc2nccnc12)C1CCC2C[CH]CC2CC1 + hydrogen atom, [H]", "bond_dissociation_enthalpy_kcal_per_mol": 97.4}

**CN(c1ccccc1)C1CCCCC1C(N)=O**

{"bond": "C-N", "radicals_formed": "methyl radical, [CH3] + NC(=O)C1CCCCC1[N]c1ccccc1", "bond_dissociation_enthalpy_kcal_per_mol": 66.8}
{"bond": "C-N", "radicals_formed": "C[N]C1CCCCC1C(N)=O + phenyl radical, [c]1ccccc1", "bond_dissociation_enthalpy_kcal_per_mol": 92.7}
{"bond": "C-N", "radicals_formed": "C[N]c1ccccc1 + NC(=O)C1[CH]CCCC1", "bond_dissociation_enthalpy_kcal_per_mol": 71.6}
{"bond": "C-C", "radicals_formed": "CN(c1ccccc1)C1[CH]CCCC1 + N[C]=O", "bond_dissociation_enthalpy_kcal_per_mol": 87.7}
{"bond": "C-N", "radicals_formed": "CN(c1ccccc1)C1CCCCC1[C]=O + amino radical, [NH2]", "bond_dissociation_enthalpy_kcal_per_mol": 99.9}
{"bond": "C-H", "radicals_formed": "[CH2]N(c1ccccc1)C1CCCCC1C(N)=O + hydrogen atom, [H]", "bond_dissociation_enthalpy_kcal_per_mol": 89.8}
{"bond": "C-H", "radicals_formed": "CN(c1[c]cccc1)C1CCCCC1C(N)=O + hydrogen atom, [H]", "bond_dissociation_enthalpy_kcal_per_mol": 110.8}
{"bond": "C-H", "radicals_formed": "CN(c1c[c]ccc1)C1CCCCC1C(N)=O + hydrogen atom, [H]", "bond_dissociation_enthalpy_kcal_per_mol": 112.2}
{"bond": "C-H", "radicals_formed": "CN(c1cc[c]cc1)C1CCCCC1C(N)=O + hydrogen atom, [H]", "bond_dissociation_enthalpy_kcal_per_mol": 113.3}
{"bond": "C-H", "radicals_formed": "CN([C]1CCCCC1C(N)=O)c1ccccc1 + hydrogen atom, [H]", "bond_dissociation_enthalpy_kcal_per_mol": 92.1}
{"bond": "C-H", "radicals_formed": "CN(c1ccccc1)C1[CH]CCCC1C(N)=O + hydrogen atom, [H]", "bond_dissociation_enthalpy_kcal_per_mol": 99.0}
{"bond": "C-H", "radicals_formed": "CN(c1ccccc1)C1C[CH]CCC1C(N)=O + hydrogen atom, [H]", "bond_dissociation_enthalpy_kcal_per_mol": 99.2}
{"bond": "C-H", "radicals_formed": "CN(c1ccccc1)C1CC[CH]CC1C(N)=O + hydrogen atom, [H]", "bond_dissociation_enthalpy_kcal_per_mol": 99.3}
{"bond": "C-H", "radicals_formed": "CN(c1ccccc1)C1CCC[CH]C1C(N)=O + hydrogen atom, [H]", "bond_dissociation_enthalpy_kcal_per_mol": 99.1}
{"bond": "C-H", "radicals_formed": "CN(c1ccccc1)C1CCCC[C]1C(N)=O + hydrogen atom, [H]", "bond_dissociation_enthalpy_kcal_per_mol": 93.1}
{"bond": "N-H", "radicals_formed": "CN(c1ccccc1)C1CCCCC1C([NH])=O + hydrogen atom, [H]", "bond_dissociation_enthalpy_kcal_per_mol": 110.5}

**CN(c1cccnn1)C1CCCCCN1**

{"bond": "C-N", "radicals_formed": "methyl radical, [CH3] + c1cnnc([N]C2CCCCCN2)c1", "bond_dissociation_enthalpy_kcal_per_mol": 75.7}
{"bond": "C-N", "radicals_formed": "C[N]C1CCCCCN1 + [c]1cccnn1", "bond_dissociation_enthalpy_kcal_per_mol": 98.3}
{"bond": "C-N", "radicals_formed": "C[N]c1cccnn1 + [CH]1CCCCCN1", "bond_dissociation_enthalpy_kcal_per_mol": 69.9}
{"bond": "C-H", "radicals_formed": "[CH2]N(c1cccnn1)C1CCCCCN1 + hydrogen atom, [H]", "bond_dissociation_enthalpy_kcal_per_mol": 90.9}
{"bond": "C-H", "radicals_formed": "CN(c1[c]ccnn1)C1CCCCCN1 + hydrogen atom, [H]", "bond_dissociation_enthalpy_kcal_per_mol": 109.2}
{"bond": "C-H", "radicals_formed": "CN(c1c[c]cnn1)C1CCCCCN1 + hydrogen atom, [H]", "bond_dissociation_enthalpy_kcal_per_mol": 110.6}
{"bond": "C-H", "radicals_formed": "CN(c1cc[c]nn1)C1CCCCCN1 + hydrogen atom, [H]", "bond_dissociation_enthalpy_kcal_per_mol": 109.6}
{"bond": "C-H", "radicals_formed": "CN([C]1CCCCCN1)c1cccnn1 + hydrogen atom, [H]", "bond_dissociation_enthalpy_kcal_per_mol": 86.9}
{"bond": "C-H", "radicals_formed": "CN(c1cccnn1)C1[CH]CCCCN1 + hydrogen atom, [H]", "bond_dissociation_enthalpy_kcal_per_mol": 98.5}
{"bond": "C-H", "radicals_formed": "CN(c1cccnn1)C1C[CH]CCCN1 + hydrogen atom, [H]", "bond_dissociation_enthalpy_kcal_per_mol": 96.8}
{"bond": "C-H", "radicals_formed": "CN(c1cccnn1)C1CC[CH]CCN1 + hydrogen atom, [H]", "bond_dissociation_enthalpy_kcal_per_mol": 96.7}
{"bond": "C-H", "radicals_formed": "CN(c1cccnn1)C1CCC[CH]CN1 + hydrogen atom, [H]", "bond_dissociation_enthalpy_kcal_per_mol": 97.7}
{"bond": "C-H", "radicals_formed": "CN(c1cccnn1)C1CCCC[CH]N1 + hydrogen atom, [H]", "bond_dissociation_enthalpy_kcal_per_mol": 92.4}
{"bond": "N-H", "radicals_formed": "CN(c1cccnn1)C1CCCCC[N]1 + hydrogen atom, [H]", "bond_dissociation_enthalpy_kcal_per_mol": 93.9}

**CN(c1ccn(CN)n1)c1ccccc1COc1c[nH]nn1**

{"bond": "C-N", "radicals_formed": "methyl radical, [CH3] + NCn1ccc([N]c2ccccc2COc2c[nH]nn2)n1", "bond_dissociation_enthalpy_kcal_per_mol": 67.7}
{"bond": "C-N", "radicals_formed": "C[N]c1ccccc1COc1c[nH]nn1 + NCn1cc[c]n1", "bond_dissociation_enthalpy_kcal_per_mol": 92.0}
{"bond": "C-N", "radicals_formed": "CN(C1=N[N]C=C1)c1ccccc1COc1c[nH]nn1 + [CH2]N", "bond_dissociation_enthalpy_kcal_per_mol": 72.3}
{"bond": "C-N", "radicals_formed": "[CH2]n1ccc(N(C)c2ccccc2COc2c[nH]nn2)n1 + amino radical, [NH2]", "bond_dissociation_enthalpy_kcal_per_mol": 81.7}
{"bond": "C-N", "radicals_formed": "C[N]c1ccn(CN)n1 + [c]1ccccc1COc1c[nH]nn1", "bond_dissociation_enthalpy_kcal_per_mol": 86.8}
{"bond": "C-C", "radicals_formed": "CN(c1[c]cccc1)c1ccn(CN)n1 + [CH2]Oc1c[nH]nn1", "bond_dissociation_enthalpy_kcal_per_mol": 101.7}
{"bond": "C-O", "radicals_formed": "[CH2]c1ccccc1N(C)c1ccn(CN)n1 + [O]c1c[nH]nn1", "bond_dissociation_enthalpy_kcal_per_mol": 53.6}
{"bond": "C-O", "radicals_formed": "CN(c1ccn(CN)n1)c1ccccc1C[O] + [c]1c[nH]nn1", "bond_dissociation_enthalpy_kcal_per_mol": 108.1}
{"bond": "C-H", "radicals_formed": "[CH2]N(c1ccn(CN)n1)c1ccccc1COc1c[nH]nn1 + hydrogen atom, [H]", "bond_dissociation_enthalpy_kcal_per_mol": 91.7}
{"bond": "C-H", "radicals_formed": "CN(c1[c]cn(CN)n1)c1ccccc1COc1c[nH]nn1 + hydrogen atom, [H]", "bond_dissociation_enthalpy_kcal_per_mol": 120.8}
{"bond": "C-H", "radicals_formed": "CN(c1c[c]n(CN)n1)c1ccccc1COc1c[nH]nn1 + hydrogen atom, [H]", "bond_dissociation_enthalpy_kcal_per_mol": 118.7}
{"bond": "C-H", "radicals_formed": "CN(c1ccn([CH]N)n1)c1ccccc1COc1c[nH]nn1 + hydrogen atom, [H]", "bond_dissociation_enthalpy_kcal_per_mol": 89.5}
{"bond": "N-H", "radicals_formed": "CN(c1ccn(C[NH])n1)c1ccccc1COc1c[nH]nn1 + hydrogen atom, [H]", "bond_dissociation_enthalpy_kcal_per_mol": 102.6}
{"bond": "C-H", "radicals_formed": "CN(c1ccn(CN)n1)c1[c]cccc1COc1c[nH]nn1 + hydrogen atom, [H]", "bond_dissociation_enthalpy_kcal_per_mol": 111.7}
{"bond": "C-H", "radicals_formed": "CN(c1ccn(CN)n1)c1c[c]ccc1COc1c[nH]nn1 + hydrogen atom, [H]", "bond_dissociation_enthalpy_kcal_per_mol": 112.1}
{"bond": "C-H", "radicals_formed": "CN(c1ccn(CN)n1)c1cc[c]cc1COc1c[nH]nn1 + hydrogen atom, [H]", "bond_dissociation_enthalpy_kcal_per_mol": 113.0}
{"bond": "C-H", "radicals_formed": "CN(c1ccn(CN)n1)c1ccc[c]c1COc1c[nH]nn1 + hydrogen atom, [H]", "bond_dissociation_enthalpy_kcal_per_mol": 113.1}
{"bond": "C-H", "radicals_formed": "CN(c1ccn(CN)n1)c1ccccc1[CH]Oc1c[nH]nn1 + hydrogen atom, [H]", "bond_dissociation_enthalpy_kcal_per_mol": 87.0}
{"bond": "C-H", "radicals_formed": "CN(c1ccn(CN)n1)c1ccccc1COc1[c][nH]nn1 + hydrogen atom, [H]", "bond_dissociation_enthalpy_kcal_per_mol": 122.6}
{"bond": "N-H", "radicals_formed": "CN(c1ccn(CN)n1)c1ccccc1COC1=C[N]N=N1 + hydrogen atom, [H]", "bond_dissociation_enthalpy_kcal_per_mol": 94.2}

**CN(c1ccncc1)C1CCCC1S(N)(=O)=O**

{"bond": "C-N", "radicals_formed": "methyl radical, [CH3] + NS(=O)(=O)C1CCCC1[N]c1ccncc1", "bond_dissociation_enthalpy_kcal_per_mol": 73.2}
{"bond": "C-N", "radicals_formed": "C[N]C1CCCC1S(N)(=O)=O + [c]1ccncc1", "bond_dissociation_enthalpy_kcal_per_mol": 96.2}
{"bond": "C-N", "radicals_formed": "C[N]c1ccncc1 + NS(=O)(=O)C1[CH]CCC1", "bond_dissociation_enthalpy_kcal_per_mol": 72.4}
{"bond": "C-S", "radicals_formed": "CN(c1ccncc1)C1[CH]CCC1 + N[S](=O)=O", "bond_dissociation_enthalpy_kcal_per_mol": 73.8}
{"bond": "N-S", "radicals_formed": "CN(c1ccncc1)C1CCCC1[S](=O)=O + amino radical, [NH2]", "bond_dissociation_enthalpy_kcal_per_mol": 78.5}
{"bond": "C-H", "radicals_formed": "[CH2]N(c1ccncc1)C1CCCC1S(N)(=O)=O + hydrogen atom, [H]", "bond_dissociation_enthalpy_kcal_per_mol": 92.0}
{"bond": "C-H", "radicals_formed": "CN(c1[c]cncc1)C1CCCC1S(N)(=O)=O + hydrogen atom, [H]", "bond_dissociation_enthalpy_kcal_per_mol": 112.2}
{"bond": "C-H", "radicals_formed": "CN(c1c[c]ncc1)C1CCCC1S(N)(=O)=O + hydrogen atom, [H]", "bond_dissociation_enthalpy_kcal_per_mol": 107.1}
{"bond": "C-H", "radicals_formed": "CN([C]1CCCC1S(N)(=O)=O)c1ccncc1 + hydrogen atom, [H]", "bond_dissociation_enthalpy_kcal_per_mol": 90.0}
{"bond": "C-H", "radicals_formed": "CN(c1ccncc1)C1[CH]CCC1S(N)(=O)=O + hydrogen atom, [H]", "bond_dissociation_enthalpy_kcal_per_mol": 96.2}
{"bond": "C-H", "radicals_formed": "CN(c1ccncc1)C1C[CH]CC1S(N)(=O)=O + hydrogen atom, [H]", "bond_dissociation_enthalpy_kcal_per_mol": 96.9}
{"bond": "C-H", "radicals_formed": "CN(c1ccncc1)C1CC[CH]C1S(N)(=O)=O + hydrogen atom, [H]", "bond_dissociation_enthalpy_kcal_per_mol": 97.7}
{"bond": "C-H", "radicals_formed": "CN(c1ccncc1)C1CCC[C]1S(N)(=O)=O + hydrogen atom, [H]", "bond_dissociation_enthalpy_kcal_per_mol": 96.9}
{"bond": "N-H", "radicals_formed": "CN(c1ccncc1)C1CCCC1S([NH])(=O)=O + hydrogen atom, [H]", "bond_dissociation_enthalpy_kcal_per_mol": 107.3}

**CN(c1ccnnc1)C1NCC2CCC2N1**

{"bond": "C-N", "radicals_formed": "methyl radical, [CH3] + c1cc([N]C2NCC3CCC3N2)cnn1", "bond_dissociation_enthalpy_kcal_per_mol": 74.6}
{"bond": "C-N", "radicals_formed": "C[N]C1NCC2CCC2N1 + [c]1ccnnc1", "bond_dissociation_enthalpy_kcal_per_mol": 97.4}
{"bond": "C-N", "radicals_formed": "C[N]c1ccnnc1 + [CH]1NCC2CCC2N1", "bond_dissociation_enthalpy_kcal_per_mol": 71.6}
{"bond": "C-H", "radicals_formed": "[CH2]N(c1ccnnc1)C1NCC2CCC2N1 + hydrogen atom, [H]", "bond_dissociation_enthalpy_kcal_per_mol": 93.8}
{"bond": "C-H", "radicals_formed": "CN(c1[c]cnnc1)C1NCC2CCC2N1 + hydrogen atom, [H]", "bond_dissociation_enthalpy_kcal_per_mol": 109.4}
{"bond": "C-H", "radicals_formed": "CN(c1c[c]nnc1)C1NCC2CCC2N1 + hydrogen atom, [H]", "bond_dissociation_enthalpy_kcal_per_mol": 108.5}
{"bond": "C-H", "radicals_formed": "CN(c1[c]nncc1)C1NCC2CCC2N1 + hydrogen atom, [H]", "bond_dissociation_enthalpy_kcal_per_mol": 105.7}
{"bond": "C-H", "radicals_formed": "CN([C]1NCC2CCC2N1)c1ccnnc1 + hydrogen atom, [H]", "bond_dissociation_enthalpy_kcal_per_mol": 86.7}
{"bond": "N-H", "radicals_formed": "CN(c1ccnnc1)C1[N]CC2CCC2N1 + hydrogen atom, [H]", "bond_dissociation_enthalpy_kcal_per_mol": 96.2}
{"bond": "C-H", "radicals_formed": "CN(c1ccnnc1)C1N[CH]C2CCC2N1 + hydrogen atom, [H]", "bond_dissociation_enthalpy_kcal_per_mol": 94.6}
{"bond": "C-H", "radicals_formed": "CN(c1ccnnc1)C1NC[C]2CCC2N1 + hydrogen atom, [H]", "bond_dissociation_enthalpy_kcal_per_mol": 100.4}
{"bond": "C-H", "radicals_formed": "CN(c1ccnnc1)C1NCC2[CH]CC2N1 + hydrogen atom, [H]", "bond_dissociation_enthalpy_kcal_per_mol": 101.3}
{"bond": "C-H", "radicals_formed": "CN(c1ccnnc1)C1NCC2C[CH]C2N1 + hydrogen atom, [H]", "bond_dissociation_enthalpy_kcal_per_mol": 102.6}
{"bond": "C-H", "radicals_formed": "CN(c1ccnnc1)C1NCC2CC[C]2N1 + hydrogen atom, [H]", "bond_dissociation_enthalpy_kcal_per_mol": 95.8}
{"bond": "N-H", "radicals_formed": "CN(c1ccnnc1)C1[N]C2CCC2CN1 + hydrogen atom, [H]", "bond_dissociation_enthalpy_kcal_per_mol": 94.4}